## Computed enthalpies of homolysis (isolated molecules, 298.15 K, ±0.5 kcal/mol)

### C=C(C)c1ccc(S)cc1

| bond | radicals formed | enthalpy of homolysis (kcal/mol) |
| --- | --- | --- |
| S-H | C=C(C)c1ccc([S])cc1 + [H] (hydrogen atom) | 79.4 |
| C-S | C=C(C)c1cc[c]cc1 + [SH] (sulfanyl radical) | 88.1 |
| C-H | [CH2]C(=C)c1ccc(S)cc1 + [H] (hydrogen atom) | 88.3 |
| C-C | C=[C]c1ccc(S)cc1 + [CH3] (methyl radical) | 93.0 |
| C-H | [CH]=C(C)c1ccc(S)cc1 + [H] (hydrogen atom) | 111.5 |
| C-H | C=C(C)c1[c]cc(S)cc1 + [H] (hydrogen atom) | 111.8 |
| C-H | C=C(C)c1c[c]c(S)cc1 + [H] (hydrogen atom) | 112.6 |
| C-C | C=[C]C + Sc1cc[c]cc1 | 113.4 |

### C=C(C)c1ccc([Si](C)(C)C)cc1

| bond | radicals formed | enthalpy of homolysis (kcal/mol) |
| --- | --- | --- |
| C-H | [CH2]C(=C)c1ccc([Si](C)(C)C)cc1 + [H] (hydrogen atom) | 88.2 |
| C-Si | C=C(C)c1ccc([Si](C)C)cc1 + [CH3] (methyl radical) | 91.2 |
| C-C | C=[C]c1ccc([Si](C)(C)C)cc1 + [CH3] (methyl radical) | 93.1 |
| C-H | [CH2][Si](C)(C)c1ccc(C(=C)C)cc1 + [H] (hydrogen atom) | 101.3 |
| C-Si | C=C(C)c1cc[c]cc1 + C[Si](C)C | 103.4 |
| C-H | C=C(C)c1c[c]c([Si](C)(C)C)cc1 + [H] (hydrogen atom) | 110.8 |
| C-H | C=C(C)c1[c]cc([Si](C)(C)C)cc1 + [H] (hydrogen atom) | 111.2 |
| C-H | [CH]=C(C)c1ccc([Si](C)(C)C)cc1 + [H] (hydrogen atom) | 111.6 |
| C-C | C=[C]C + C[Si](C)(C)c1cc[c]cc1 | 112.5 |